Bond strengths, calculated (gas phase, 298.15 K, ±0.5 kcal/mol):

CC(C)(C)N1CC(C#N)CC1=O

{"bond": "C-C", "radicals_formed": "[CH3] (methyl radical) + C[C](C)N1CC(C#N)CC1=O", "bond_dissociation_enthalpy_kcal_per_mol": 83.7}
{"bond": "C-H", "radicals_formed": "CC(C)(C)N1C[C](C#N)CC1=O + [H] (hydrogen atom)", "bond_dissociation_enthalpy_kcal_per_mol": 90.0}
{"bond": "C-N", "radicals_formed": "C[C](C)C (tert-butyl radical) + N#CC1C[N]C(=O)C1", "bond_dissociation_enthalpy_kcal_per_mol": 92.3}
{"bond": "C-H", "radicals_formed": "CC(C)(C)N1[CH]C(C#N)CC1=O + [H] (hydrogen atom)", "bond_dissociation_enthalpy_kcal_per_mol": 92.6}
{"bond": "C-H", "radicals_formed": "CC(C)(C)N1CC(C#N)[CH]C1=O + [H] (hydrogen atom)", "bond_dissociation_enthalpy_kcal_per_mol": 97.1}
{"bond": "C-H", "radicals_formed": "[CH2]C(C)(C)N1CC(C#N)CC1=O + [H] (hydrogen atom)", "bond_dissociation_enthalpy_kcal_per_mol": 103.3}
{"bond": "C-C", "radicals_formed": "CC(C)(C)N1C[CH]CC1=O + [C]#N", "bond_dissociation_enthalpy_kcal_per_mol": 117.2}

CC(C)(C)N1CC(C2CC2)CC1=O

{"bond": "C-C", "radicals_formed": "[CH3] (methyl radical) + C[C](C)N1CC(C2CC2)CC1=O", "bond_dissociation_enthalpy_kcal_per_mol": 83.4}
{"bond": "C-N", "radicals_formed": "C[C](C)C (tert-butyl radical) + O=C1CC(C2CC2)C[N]1", "bond_dissociation_enthalpy_kcal_per_mol": 91.2}
{"bond": "C-H", "radicals_formed": "CC(C)(C)N1[CH]C(C2CC2)CC1=O + [H] (hydrogen atom)", "bond_dissociation_enthalpy_kcal_per_mol": 92.2}
{"bond": "C-H", "radicals_formed": "CC(C)(C)N1C[C](C2CC2)CC1=O + [H] (hydrogen atom)", "bond_dissociation_enthalpy_kcal_per_mol": 95.0}
{"bond": "C-H", "radicals_formed": "CC(C)(C)N1CC(C2CC2)[CH]C1=O + [H] (hydrogen atom)", "bond_dissociation_enthalpy_kcal_per_mol": 95.6}
{"bond": "C-C", "radicals_formed": "CC(C)(C)N1C[CH]CC1=O + [CH]1CC1", "bond_dissociation_enthalpy_kcal_per_mol": 97.3}
{"bond": "C-H", "radicals_formed": "[CH2]C(C)(C)N1CC(C2CC2)CC1=O + [H] (hydrogen atom)", "bond_dissociation_enthalpy_kcal_per_mol": 103.0}
{"bond": "C-H", "radicals_formed": "CC(C)(C)N1CC([C]2CC2)CC1=O + [H] (hydrogen atom)", "bond_dissociation_enthalpy_kcal_per_mol": 106.6}
{"bond": "C-H", "radicals_formed": "CC(C)(C)N1CC(C2[CH]C2)CC1=O + [H] (hydrogen atom)", "bond_dissociation_enthalpy_kcal_per_mol": 109.0}

CC(C)(C)N1CC(C=O)CC1=O

{"bond": "C-C", "radicals_formed": "CC(C)(C)N1C[CH]CC1=O + [CH]=O (formyl radical)", "bond_dissociation_enthalpy_kcal_per_mol": 81.3}
{"bond": "C-C", "radicals_formed": "[CH3] (methyl radical) + C[C](C)N1CC(C=O)CC1=O", "bond_dissociation_enthalpy_kcal_per_mol": 83.4}
{"bond": "C-H", "radicals_formed": "CC(C)(C)N1C[C](C=O)CC1=O + [H] (hydrogen atom)", "bond_dissociation_enthalpy_kcal_per_mol": 87.7}
{"bond": "C-H", "radicals_formed": "CC(C)(C)N1CC([C]=O)CC1=O + [H] (hydrogen atom)", "bond_dissociation_enthalpy_kcal_per_mol": 90.1}
{"bond": "C-H", "radicals_formed": "CC(C)(C)N1[CH]C(C=O)CC1=O + [H] (hydrogen atom)", "bond_dissociation_enthalpy_kcal_per_mol": 91.3}
{"bond": "C-N", "radicals_formed": "C[C](C)C (tert-butyl radical) + O=CC1C[N]C(=O)C1", "bond_dissociation_enthalpy_kcal_per_mol": 92.3}
{"bond": "C-H", "radicals_formed": "CC(C)(C)N1CC(C=O)[CH]C1=O + [H] (hydrogen atom)", "bond_dissociation_enthalpy_kcal_per_mol": 95.5}
{"bond": "C-H", "radicals_formed": "[CH2]C(C)(C)N1CC(C=O)CC1=O + [H] (hydrogen atom)", "bond_dissociation_enthalpy_kcal_per_mol": 103.0}